## Enthalpies of homolysis of cyanocyclopropane, N#CC1CC1, computed (isolated molecules, 298.15 K, ±1.7 kJ/mol)

bond	radicals formed	enthalpy of homolysis (kJ/mol)
C-C	[C]#N + [CH]1CC1	544
C-H	N#CC1[CH]C1 + hydrogen atom, [H]	459
C-H	N#C[C]1CC1 + hydrogen atom, [H]	433